# Conformers of COc1cccc(NCN)c1, calculated (isolated molecules, atoms numbered as in the SMILES, hydrogens last, ±0.4 kJ/mol)

conformer,shape,relative energy (kJ/mol)
1,C1-O2-C3-C4 2°; C6-C7-N8-C9 24°; C7-N8-C9-N10 61°; N8-C9-N10-H21 -57°,0.0
2,C1-O2-C3-C4 179°; C6-C7-N8-C9 22°; C7-N8-C9-N10 62°; N8-C9-N10-H21 62°,0.7
3,C1-O2-C3-C4 -180°; C6-C7-N8-C9 -157°; C7-N8-C9-N10 61°; N8-C9-N10-H21 -56°,0.9
4,C1-O2-C3-C4 0°; C6-C7-N8-C9 -13°; C7-N8-C9-N10 86°; N8-C9-N10-H21 56°,3.6
5,C1-O2-C3-C4 179°; C6-C7-N8-C9 12°; C7-N8-C9-N10 -85°; N8-C9-N10-H21 61°,4.0